Enthalpies of homolysis, calculated (gas phase, 298.15 K, ±0.03 eV)

**NCC=NCBr**

{"bond": "C-Br", "radicals_formed": "[CH2]N=CCN + bromine atom ([Br])", "enthalpy_of_homolysis_ev": 2.541}
{"bond": "C-H", "radicals_formed": "N[CH]C=NCBr + hydrogen atom ([H])", "enthalpy_of_homolysis_ev": 3.179}
{"bond": "C-N", "radicals_formed": "[N]=CCN + [CH2]Br", "enthalpy_of_homolysis_ev": 3.217}
{"bond": "C-N", "radicals_formed": "amino radical ([NH2]) + [CH2]C=NCBr", "enthalpy_of_homolysis_ev": 3.235}
{"bond": "C-C", "radicals_formed": "[CH2]N + [CH]=NCBr", "enthalpy_of_homolysis_ev": 3.697}
{"bond": "C-H", "radicals_formed": "NCC=N[CH]Br + hydrogen atom ([H])", "enthalpy_of_homolysis_ev": 3.789}
{"bond": "C-H", "radicals_formed": "NC[C]=NCBr + hydrogen atom ([H])", "enthalpy_of_homolysis_ev": 4.241}
{"bond": "N-H", "radicals_formed": "[NH]CC=NCBr + hydrogen atom ([H])", "enthalpy_of_homolysis_ev": 4.366}

**CS(=O)(=O)c1ccc2nc(C(F)(F)F)[nH]c2c1**

{"bond": "C-S", "radicals_formed": "methyl radical ([CH3]) + O=[S](=O)c1ccc2nc(C(F)(F)F)[nH]c2c1", "enthalpy_of_homolysis_ev": 3.124}
{"bond": "C-S", "radicals_formed": "C[S](=O)=O + FC(F)(F)c1nc2cc[c]cc2[nH]1", "enthalpy_of_homolysis_ev": 3.618}
{"bond": "N-H", "radicals_formed": "CS(=O)(=O)c1ccc2c(c1)[N]C(C(F)(F)F)=N2 + hydrogen atom ([H])", "enthalpy_of_homolysis_ev": 4.470}
{"bond": "C-H", "radicals_formed": "[CH2]S(=O)(=O)c1ccc2nc(C(F)(F)F)[nH]c2c1 + hydrogen atom ([H])", "enthalpy_of_homolysis_ev": 4.521}
{"bond": "C-C", "radicals_formed": "CS(=O)(=O)c1ccc2n[c][nH]c2c1 + F[C](F)F", "enthalpy_of_homolysis_ev": 4.761}
{"bond": "C-H", "radicals_formed": "CS(=O)(=O)c1[c]cc2nc(C(F)(F)F)[nH]c2c1 + hydrogen atom ([H])", "enthalpy_of_homolysis_ev": 4.977}
{"bond": "C-H", "radicals_formed": "CS(=O)(=O)c1c[c]c2nc(C(F)(F)F)[nH]c2c1 + hydrogen atom ([H])", "enthalpy_of_homolysis_ev": 5.009}
{"bond": "C-H", "radicals_formed": "CS(=O)(=O)c1[c]c2[nH]c(C(F)(F)F)nc2cc1 + hydrogen atom ([H])", "enthalpy_of_homolysis_ev": 5.027}
{"bond": "C-F", "radicals_formed": "CS(=O)(=O)c1ccc2nc([C](F)F)[nH]c2c1 + fluorine atom ([F])", "enthalpy_of_homolysis_ev": 5.141}

**CS(=O)(=O)c1cc2ccc(C=O)cc2o1**

{"bond": "C-S", "radicals_formed": "methyl radical ([CH3]) + O=Cc1ccc2cc([S](=O)=O)oc2c1", "enthalpy_of_homolysis_ev": 3.198}
{"bond": "C-S", "radicals_formed": "C[S](=O)=O + O=Cc1ccc2c[c]oc2c1", "enthalpy_of_homolysis_ev": 3.672}
{"bond": "C-H", "radicals_formed": "CS(=O)(=O)c1cc2ccc([C]=O)cc2o1 + hydrogen atom ([H])", "enthalpy_of_homolysis_ev": 3.955}
{"bond": "C-C", "radicals_formed": "CS(=O)(=O)c1cc2cc[c]cc2o1 + formyl radical ([CH]=O)", "enthalpy_of_homolysis_ev": 4.299}
{"bond": "C-H", "radicals_formed": "[CH2]S(=O)(=O)c1cc2ccc(C=O)cc2o1 + hydrogen atom ([H])", "enthalpy_of_homolysis_ev": 4.522}
{"bond": "C-H", "radicals_formed": "CS(=O)(=O)c1cc2[c]cc(C=O)cc2o1 + hydrogen atom ([H])", "enthalpy_of_homolysis_ev": 4.948}
{"bond": "C-H", "radicals_formed": "CS(=O)(=O)c1cc2c[c]c(C=O)cc2o1 + hydrogen atom ([H])", "enthalpy_of_homolysis_ev": 4.953}
{"bond": "C-H", "radicals_formed": "CS(=O)(=O)c1cc2ccc(C=O)[c]c2o1 + hydrogen atom ([H])", "enthalpy_of_homolysis_ev": 5.041}
{"bond": "C-H", "radicals_formed": "CS(=O)(=O)c1[c]c2ccc(C=O)cc2o1 + hydrogen atom ([H])", "enthalpy_of_homolysis_ev": 5.297}

**COc1cccc(C=CCOC(C)=O)c1**

{"bond": "C-O", "radicals_formed": "methyl radical ([CH3]) + CC(=O)OCC=Cc1cccc([O])c1", "enthalpy_of_homolysis_ev": 2.836}
{"bond": "C-O", "radicals_formed": "[CH2]C=Cc1cccc(OC)c1 + CC([O])=O", "enthalpy_of_homolysis_ev": 3.014}
{"bond": "C-H", "radicals_formed": "COc1cccc(C=C[CH]OC(C)=O)c1 + hydrogen atom ([H])", "enthalpy_of_homolysis_ev": 3.452}
{"bond": "C-C", "radicals_formed": "COc1cccc(C=CCO[C]=O)c1 + methyl radical ([CH3])", "enthalpy_of_homolysis_ev": 4.078}
{"bond": "C-H", "radicals_formed": "[CH2]Oc1cccc(C=CCOC(C)=O)c1 + hydrogen atom ([H])", "enthalpy_of_homolysis_ev": 4.240}
{"bond": "C-H", "radicals_formed": "[CH2]C(=O)OCC=Cc1cccc(OC)c1 + hydrogen atom ([H])", "enthalpy_of_homolysis_ev": 4.274}
{"bond": "C-C", "radicals_formed": "[CH]=Cc1cccc(OC)c1 + [CH2]OC(C)=O", "enthalpy_of_homolysis_ev": 4.349}
{"bond": "C-O", "radicals_formed": "COc1cccc(C=CC[O])c1 + acetyl radical (C[C]=O)", "enthalpy_of_homolysis_ev": 4.354}
{"bond": "C-O", "radicals_formed": "methoxy radical (C[O]) + CC(=O)OCC=Cc1c[c]ccc1", "enthalpy_of_homolysis_ev": 4.428}
{"bond": "C-H", "radicals_formed": "COc1cccc([C]=CCOC(C)=O)c1 + hydrogen atom ([H])", "enthalpy_of_homolysis_ev": 4.496}
{"bond": "C-H", "radicals_formed": "COc1cccc(C=[C]COC(C)=O)c1 + hydrogen atom ([H])", "enthalpy_of_homolysis_ev": 4.774}
{"bond": "C-H", "radicals_formed": "COc1[c]c(C=CCOC(C)=O)ccc1 + hydrogen atom ([H])", "enthalpy_of_homolysis_ev": 4.872}
{"bond": "C-H", "radicals_formed": "COc1c[c]cc(C=CCOC(C)=O)c1 + hydrogen atom ([H])", "enthalpy_of_homolysis_ev": 4.889}
{"bond": "C-H", "radicals_formed": "COc1[c]ccc(C=CCOC(C)=O)c1 + hydrogen atom ([H])", "enthalpy_of_homolysis_ev": 4.925}
{"bond": "C-H", "radicals_formed": "COc1cc[c]c(C=CCOC(C)=O)c1 + hydrogen atom ([H])", "enthalpy_of_homolysis_ev": 4.941}
{"bond": "C-C", "radicals_formed": "COc1c[c]ccc1 + [CH]=CCOC(C)=O", "enthalpy_of_homolysis_ev": 5.083}